**Bond lengths and angles (computed, isolated molecules, atoms numbered as in the SMILES, hydrogens last)**

C=C[C@]1([C@@H](CO)B(O)O)OCO[C@@]1(CO)OC(F)(F)F:

| bond | length (Å) |
| --- | --- |
| C1=C2 | 1.332 |
| C2-C3 | 1.511 |
| C3-C4 | 1.534 |
| C4-C5 | 1.539 |
| C5-O6 | 1.420 |
| C4-B7 | 1.586 |
| B7-O8 | 1.362 |
| B7-O9 | 1.363 |
| C3-O10 | 1.429 |
| O10-C11 | 1.394 |
| C11-O12 | 1.421 |
| O12-C13 | 1.381 |
| C13-C14 | 1.523 |
| C14-O15 | 1.406 |
| C13-O16 | 1.462 |
| O16-C17 | 1.342 |
| C17-F18 | 1.335 |
| C17-F19 | 1.329 |
| C17-F20 | 1.330 |
| C13-C3 | 1.564 |

| angle | value (degrees) |
| --- | --- |
| C1-C2-C3 | 123.8 |
| C2-C3-C4 | 112.2 |
| C2-C3-O10 | 111.1 |
| C2-C3-C13 | 110.6 |
| C4-C3-O10 | 106.0 |
| C4-C3-C13 | 115.1 |
| O10-C3-C13 | 101.2 |
| C3-C4-C5 | 111.1 |
| C3-C4-B7 | 118.0 |
| C5-C4-B7 | 107.5 |
| C4-C5-O6 | 113.1 |
| C4-B7-O8 | 121.4 |
| C4-B7-O9 | 121.5 |
| O8-B7-O9 | 117.1 |

C=C[C@H](S)[S@@](C)=O:

| bond | length (Å) |
| --- | --- |
| C1=C2 | 1.333 |
| C2-C3 | 1.490 |
| C3-S4 | 1.803 |
| C3-S5 | 1.850 |
| S5-C6 | 1.794 |
| S5=O7 | 1.484 |

| angle | value (degrees) |
| --- | --- |
| C1-C2-C3 | 123.1 |
| C2-C3-S4 | 111.9 |
| C2-C3-S5 | 111.0 |
| S4-C3-S5 | 110.4 |
| C3-S5-C6 | 98.8 |
| C3-S5-O7 | 105.9 |
| C6-S5-O7 | 106.1 |

COC(=O)N1C=CNC=C1:

| bond | length (Å) |
| --- | --- |
| C1-O2 | 1.429 |
| O2-C3 | 1.348 |
| C3=O4 | 1.212 |
| C3-N5 | 1.361 |
| N5-C6 | 1.415 |
| C6=C7 | 1.333 |
| C7-N8 | 1.409 |
| N8-C9 | 1.407 |
| C9=C10 | 1.334 |
| C10-N5 | 1.416 |

| angle | value (degrees) |
| --- | --- |
| C1-O2-C3 | 113.6 |
| O2-C3-O4 | 124.3 |
| O2-C3-N5 | 111.3 |
| O4-C3-N5 | 124.5 |
| C3-N5-C6 | 119.3 |
| C3-N5-C10 | 124.4 |
| C6-N5-C10 | 116.2 |
| N5-C6-C7 | 120.3 |
| C6-C7-N8 | 122.1 |
| C7-N8-C9 | 114.3 |
| N8-C9-C10 | 122.3 |
| C9-C10-N5 | 120.1 |

C#CC[C@](O)(C#N)CN:

| bond | length (Å) |
| --- | --- |
| C1#C2 | 1.204 |
| C2-C3 | 1.459 |
| C3-C4 | 1.529 |
| C4-O5 | 1.403 |
| C4-C6 | 1.488 |
| C6#N7 | 1.156 |
| C4-C8 | 1.532 |
| C8-N9 | 1.459 |

| angle | value (degrees) |
| --- | --- |
| C1-C2-C3 | 178.9 |
| C2-C3-C4 | 113.2 |
| C3-C4-O5 | 106.9 |
| C3-C4-C6 | 110.2 |
| C3-C4-C8 | 112.4 |
| O5-C4-C6 | 109.9 |
| O5-C4-C8 | 109.5 |
| C6-C4-C8 | 107.9 |
| C4-C6-N7 | 177.0 |
| C4-C8-N9 | 107.7 |

FC(F)(F)c1ccc(C=C=C[C@H]2CO2)cc1:

| bond | length (Å) |
| --- | --- |
| F1-C2 | 1.339 |
| C2-F3 | 1.337 |
| C2-F4 | 1.342 |
| C2-C5 | 1.498 |
| C5:C6 | 1.389 |
| C6:C7 | 1.388 |
| C7:C8 | 1.396 |
| C8-C9 | 1.470 |
| C9=C10 | 1.313 |
| C10=C11 | 1.308 |
| C11-C12 | 1.479 |
| C12-C13 | 1.464 |
| C13-O14 | 1.427 |
| C8:C15 | 1.398 |
| C15:C16 | 1.386 |
| C16:C5 | 1.392 |
| O14-C12 | 1.433 |

| angle | value (degrees) |
| --- | --- |
| F1-C2-F3 | 107.4 |
| F1-C2-F4 | 106.6 |
| F1-C2-C5 | 111.8 |
| F3-C2-F4 | 106.9 |
| F3-C2-C5 | 112.2 |
| F4-C2-C5 | 111.7 |
| C2-C5-C6 | 119.4 |
| C2-C5-C16 | 120.4 |
| C6-C5-C16 | 120.3 |
| C5-C6-C7 | 119.6 |
| C6-C7-C8 | 120.8 |
| C7-C8-C9 | 119.2 |
| C7-C8-C15 | 118.9 |
| C9-C8-C15 | 121.9 |

CN(C)C(=O)/C=C/[C@H](O)C#N:

| bond | length (Å) |
| --- | --- |
| C1-N2 | 1.450 |
| N2-C3 | 1.449 |
| N2-C4 | 1.359 |
| C4=O5 | 1.224 |
| C4-C6 | 1.496 |
| C6=C7 | 1.332 |
| C7-C8 | 1.502 |
| C8-O9 | 1.413 |
| C8-C10 | 1.479 |
| C10#N11 | 1.156 |

| angle | value (degrees) |
| --- | --- |
| C1-N2-C3 | 115.8 |
| C1-N2-C4 | 125.2 |
| C3-N2-C4 | 118.9 |
| N2-C4-O5 | 122.7 |
| N2-C4-C6 | 116.8 |
| O5-C4-C6 | 120.5 |
| C4-C6-C7 | 119.2 |
| C6-C7-C8 | 124.9 |
| C7-C8-O9 | 111.7 |
| C7-C8-C10 | 111.6 |
| O9-C8-C10 | 111.1 |
| C8-C10-N11 | 178.3 |